Enthalpies of isomers (calculated, isolated molecules, 298.15 K)

**C16H25FN4O2 (±0.3 kcal/mol)**

| isomer | relative enthalpy (kcal/mol) |
| --- | --- |
| CC(C)c1nccc(N(C)C)c1C[C@H]1N[C@@H](C(=O)O)NC[C@H]1F | 0.0 |
| CC(C)c1nccc(N(C)C)c1C[C@H]1N[C@H](C(=O)O)NC[C@H]1F | 0.1 |
| CC(C)c1nccc(N(C)C)c1C[C@H]1N[C@@H](C(=O)O)NC[C@@H]1F | 3.6 |
| CC(C)c1nccc(N(C)C)c1C[C@H]1N[C@H](C(=O)O)NC[C@@H]1F | 4.6 |

**C8H8F3NO (±0.6 kcal/mol)**

| isomer | relative enthalpy (kcal/mol) |
| --- | --- |
| NC(=O)[C@@H]1C=C[C@H](C(F)(F)F)C=C1 | 0.0 |
| N#C[C@H]1C=CCC[C@@H]1OC(F)(F)F | 11.9 |
| N#CC[C@H]1C[C@@H]1/C=C\OC(F)(F)F | 37.9 |
| N#CC/C=C(\OC(F)(F)F)C1CC1 | 37.9 |

**C2H5N3O3 (±0.4 kcal/mol)**

| isomer | relative enthalpy (kcal/mol) |
| --- | --- |
| NC(=O)N(N)C(=O)O | 0.0 |
| NC(=O)NC(=O)NO | 20.1 |
| CN(C[N+](=O)[O-])N=O | 136.1 |

**C16H28BrN (±0.3 kcal/mol)**

| isomer | relative enthalpy (kcal/mol) |
| --- | --- |
| C[C@@H]1CC[C@@H](/N=C/[C@H]2CCCCCC[C@H]2Br)CC1 | 0.0 |
| C[C@@H]1CC[C@H](/N=C/[C@H]2CCCCCC[C@@H]2Br)CC1 | 2.2 |

**C4H8BrFOS (±0.18 kcal/mol)**

| isomer | relative enthalpy (kcal/mol) |
| --- | --- |
| C[S@](=O)C[C@@H](Br)CF | 0.0 |
| C[S@](=O)C[C@H](Br)CF | 1.1 |

**C9H14O3 (±0.2 kcal/mol)**

| isomer | relative enthalpy (kcal/mol) |
| --- | --- |
| COC(=O)[C@H]1CC[C@H]1CC(C)=O | 0.0 |
| COC(=O)[C@H]1CC[C@@H]1CC(C)=O | 0.5 |

**C4H7N3OS (±0.4 kcal/mol)**

| isomer | relative enthalpy (kcal/mol) |
| --- | --- |
| CNCSc1ncon1 | 0.0 |
| CONC(=S)NCC#N | 12.2 |

**C3H9NO4S (±0.4 kcal/mol)**

| isomer | relative enthalpy (kcal/mol) |
| --- | --- |
| CS(=O)(=O)CC(N)(O)O | 0.0 |
| CS(=O)(=O)[C@](N)(O)CO | 9.9 |
| CN(C)COS(=O)(=O)O | 12.8 |
| O=S(=O)(CCO)NCO | 14.3 |
| COS(=O)(=O)OCCN | 18.9 |
| O=S(=O)(CO)NCCO | 20.8 |
| COCNS(=O)(=O)CO | 27.5 |
| COCS(=O)(=O)NCO | 27.9 |